## Bond dissociation enthalpies (calculated, isolated molecules, 298.15 K, machine-learned potential, ±0.5 kcal/mol)

### O=C(NC(C1CC1)[N+](=O)[O-])c1ccccc1

| bond | radicals formed | bond dissociation enthalpy (kcal/mol) |
| --- | --- | --- |
| C-H | O=C(NC(C1CC1)[N+](=O)[O-])c1c[c]ccc1 + [H] | 113.1 |
| C-H | O=C(NC(C1CC1)[N+](=O)[O-])c1cc[c]cc1 + [H] | 113.0 |
| C-H | O=C(NC(C1CC1)[N+](=O)[O-])c1[c]cccc1 + [H] | 111.1 |
| C-H | O=C(NC(C1[CH]C1)[N+](=O)[O-])c1ccccc1 + [H] | 109.6 |
| N-H | O=C([N]C(C1CC1)[N+](=O)[O-])c1ccccc1 + [H] | 108.9 |
| C-H | O=C(NC([C]1CC1)[N+](=O)[O-])c1ccccc1 + [H] | 107.1 |
| C-C | O=[C]NC(C1CC1)[N+](=O)[O-] + [c]1ccccc1 | 103.4 |
| C-N | O=[C]c1ccccc1 + [NH]C(C1CC1)[N+](=O)[O-] | 96.5 |
| C-N | [NH]C(=O)c1ccccc1 + O=[N+]([O-])[CH]C1CC1 | 90.4 |
| C-C | O=C(N[CH][N+](=O)[O-])c1ccccc1 + [CH]1CC1 | 88.4 |
| C-H | O=C(N[C](C1CC1)[N+](=O)[O-])c1ccccc1 + [H] | 86.5 |
| C-N | O=C(N[CH]C1CC1)c1ccccc1 + O=[N+][O-] | 55.7 |

### C1=CC(C2CC2)C=CC1

| bond | radicals formed | bond dissociation enthalpy (kcal/mol) |
| --- | --- | --- |
| C-H | [C]1=CCC=CC1C1CC1 + [H] | 110.2 |
| C-H | [C]1=CC(C2CC2)C=CC1 + [H] | 109.6 |
| C-H | [CH]1CC1C1C=CCC=C1 + [H] | 108.8 |
| C-H | C1=CC([C]2CC2)C=CC1 + [H] | 107.2 |
| C-H | [CH]1C=CC(C2CC2)C=C1 + [H] | 75.9 |
| C-C | [CH]1C=CCC=C1 + [CH]1CC1 | 74.2 |
| C-H | C1=C[C](C2CC2)C=CC1 + [H] | 73.7 |

### C=CCN=CCC(C)C

| bond | radicals formed | bond dissociation enthalpy (kcal/mol) |
| --- | --- | --- |
| C-H | [CH]=CCN=CCC(C)C + [H] | 111.3 |
| C-H | C=[C]CN=CCC(C)C + [H] | 108.7 |
| C-H | [CH2]C(C)CC=NCC=C + [H] | 101.9 |
| C-H | C=CCN=CC[C](C)C + [H] | 97.1 |
| C-H | C=CCN=[C]CC(C)C + [H] | 96.7 |
| C-C | [CH]=NCC=C + [CH2]C(C)C | 90.7 |
| C-C | [CH]=C + [CH2]N=CCC(C)C | 89.3 |
| C-C | C=CCN=CC[CH]C + [CH3] | 88.8 |
| C-H | C=CCN=C[CH]C(C)C + [H] | 88.2 |
| C-H | C=C[CH]N=CCC(C)C + [H] | 77.5 |
| C-C | [CH2]C=NCC=C + C[CH]C | 77.3 |
| C-N | [CH2]C=C + CC(C)CC=[N] | 60.1 |

### c1ncc2c(n1)CCN2

| bond | radicals formed | bond dissociation enthalpy (kcal/mol) |
| --- | --- | --- |
| C-H | [c]1ncc2c(n1)CCN2 + [H] | 109.6 |
| C-H | [c]1ncnc2c1NCC2 + [H] | 106.4 |
| C-H | [CH]1Cc2ncncc2N1 + [H] | 91.1 |
| C-H | [CH]1CNc2cncnc21 + [H] | 85.4 |
| N-H | c1ncc2c(n1)CC[N]2 + [H] | 85.3 |